## Computed isomers (isolated molecules, 298.15 K, ±0.011 eV)

### C12H14O2S

isomer,relative enthalpy (eV)
O=C(O)C[C@H]1C=CCC[C@@H]1c1cccs1,0.000
O=C(O)C[C@H]1C=CCC[C@H]1c1cccs1,0.040

### C4H8BNO4

isomer,relative enthalpy (eV)
O=C(O)C[C@H]1N[C@H]1B(O)O,0.000
O=C(O)C[C@H]1N[C@@H]1B(O)O,0.014

### C22H30O2

isomer,relative enthalpy (eV)
C(=C\[C@]12COCC[C@H]1CCCO2)/c1ccc(CCCC2CC2)cc1,0.000
C(=C\[C@]12COCC[C@@H]1CCCO2)/c1ccc(CCCC2CC2)cc1,0.038
C(=C/[C@]12COCC[C@H]1CCCO2)/c1ccc(CCCC2CC2)cc1,0.243
C(=C/[C@]12COCC[C@@H]1CCCO2)/c1ccc(CCCC2CC2)cc1,0.370

### C11H11N3O4

isomer,relative enthalpy (eV)
N#COC(=O)N1CC[C@H]2O[C@](C#N)(C=O)C[C@H]2C1,0.000
N#COC(=O)N1CC[C@H]2O[C@@](C#N)(C=O)C[C@H]2C1,0.003
N#COC(=O)N1CC[C@H]2O[C@@](C#N)(C=O)C[C@@H]2C1,0.140
N#COC(=O)N1CC[C@H]2O[C@](C#N)(C=O)C[C@@H]2C1,0.159

### C7H9N3O3

isomer,relative enthalpy (eV)
COc1cc(O)c(N)nc1/C=N\O,0.000
COc1cc(O)c(N)nc1/C=N/O,0.057

### C10H17NO2S

isomer,relative enthalpy (eV)
C=C[C@@H](C[C@@H](C=C)NC(C)=O)[S@@](C)=O,0.000
C=C[C@H](C[C@@H](C=C)[S@@](C)=O)NC(C)=O,0.003
C=C[C@@H](C[C@@H](C=C)NC(C)=O)[S@](C)=O,0.048
C=C[C@H](C[C@@H](C=C)[S@](C)=O)NC(C)=O,0.057